Computed conformers (isolated molecules, atoms numbered as in the SMILES, hydrogens last, ±0.004 eV):

**CCO[C@@]1(C[C@@H]2CCOC2)CCCS[C@@H]1S(C)(=O)=O**

| conformer | shape | ΔE (eV) |
| --- | --- | --- |
| 1 | C1-C2-O3-C4 167°; C2-O3-C4-C5 -67°; O3-C4-C5-C6 -36°; C4-C5-C6-C7 -63°; S14-C15-S16-C17 50°; O3 on C4 axial; C5 on C4 equatorial; S16 on C15 axial | 0.000 |
| 2 | C1-C2-O3-C4 169°; C2-O3-C4-C5 -75°; O3-C4-C5-C6 158°; C4-C5-C6-C7 -85°; S14-C15-S16-C17 47°; O3 on C4 axial; C5 on C4 equatorial; S16 on C15 axial | 0.068 |
| 3 | C1-C2-O3-C4 80°; C2-O3-C4-C5 -94°; O3-C4-C5-C6 -53°; C4-C5-C6-C7 -163°; S14-C15-S16-C17 46°; O3 on C4 axial; C5 on C4 equatorial; S16 on C15 axial | 0.126 |
| 4 | C1-C2-O3-C4 167°; C2-O3-C4-C5 -93°; O3-C4-C5-C6 55°; C4-C5-C6-C7 -174°; S14-C15-S16-C17 41°; O3 on C4 axial; C5 on C4 equatorial; S16 on C15 axial | 0.132 |
| 5 | C1-C2-O3-C4 168°; C2-O3-C4-C5 -134°; O3-C4-C5-C6 61°; C4-C5-C6-C7 -160°; S14-C15-S16-C17 42°; O3 on C4 axial; C5 on C4 equatorial; S16 on C15 axial | 0.159 |

**CCO[C@@]1(C[C@H]2CCOC2)CCCS[C@@H]1S(C)(=O)=O**

| conformer | shape | ΔE (eV) |
| --- | --- | --- |
| 1 | C1-C2-O3-C4 -170°; C2-O3-C4-C5 71°; O3-C4-C5-C6 58°; C4-C5-C6-C7 180°; S14-C15-S16-C17 43°; O3 on C4 axial; C5 on C4 equatorial; S16 on C15 axial | 0.000 |
| 2 | C1-C2-O3-C4 -175°; C2-O3-C4-C5 61°; O3-C4-C5-C6 63°; C4-C5-C6-C7 -174°; S14-C15-S16-C17 45°; O3 on C4 axial; C5 on C4 equatorial; S16 on C15 axial | 0.020 |
| 3 | C1-C2-O3-C4 -180°; C2-O3-C4-C5 56°; O3-C4-C5-C6 51°; C4-C5-C6-C7 105°; S14-C15-S16-C17 50°; O3 on C4 axial; C5 on C4 equatorial; S16 on C15 axial | 0.047 |
| 4 | C1-C2-O3-C4 78°; C2-O3-C4-C5 -93°; O3-C4-C5-C6 -53°; C4-C5-C6-C7 83°; S14-C15-S16-C17 46°; O3 on C4 axial; C5 on C4 equatorial; S16 on C15 axial | 0.193 |
| 5 | C1-C2-O3-C4 -180°; C2-O3-C4-C5 -63°; O3-C4-C5-C6 -52°; C4-C5-C6-C7 -84°; S14-C15-S16-C17 62°; O3 on C4 axial; C5 on C4 equatorial; S16 on C15 axial | 0.241 |

**CCO[C@@]1(C[C@H]2CCOC2)CCCS[C@H]1S(C)(=O)=O**

| conformer | shape | ΔE (eV) |
| --- | --- | --- |
| 1 | C1-C2-O3-C4 -171°; C2-O3-C4-C5 -146°; O3-C4-C5-C6 72°; C4-C5-C6-C7 -178°; S14-C15-S16-C17 -48°; O3 on C4 equatorial; C5 on C4 axial; S16 on C15 axial | 0.000 |
| 2 | C1-C2-O3-C4 76°; C2-O3-C4-C5 -90°; O3-C4-C5-C6 -51°; C4-C5-C6-C7 146°; S14-C15-S16-C17 -157°; O3 on C4 equatorial; C5 on C4 axial; S16 on C15 axial | 0.164 |
| 3 | C1-C2-O3-C4 164°; C2-O3-C4-C5 49°; O3-C4-C5-C6 174°; C4-C5-C6-C7 159°; S14-C15-S16-C17 -70°; O3 on C4 axial; C5 on C4 equatorial; S16 on C15 equatorial | 0.181 |
| 4 | C1-C2-O3-C4 176°; C2-O3-C4-C5 -63°; O3-C4-C5-C6 -57°; C4-C5-C6-C7 76°; S14-C15-S16-C17 -61° | 0.194 |
| 5 | C1-C2-O3-C4 77°; C2-O3-C4-C5 -96°; O3-C4-C5-C6 -28°; C4-C5-C6-C7 -156°; S14-C15-S16-C17 -151°; O3 on C4 equatorial; C5 on C4 axial; S16 on C15 axial | 0.201 |